Computed reaction enthalpies from bond strengths (gas phase, 298.15 K, bond dissociation enthalpies in kcal/mol, ±0.5 kcal/mol)

N#Cc1coc(C=O)n1 + N (ammonia) → N#Cc1coc(C(N)=O)n1 + [H][H] (hydrogen)
Broken: C-H in N#Cc1coc(C=O)n1 93.8, N-H in N (ammonia) 107.2
Formed: C-N in N#Cc1coc(C(N)=O)n1 105.0, H-H in [H][H] (hydrogen) 104.1
ΔH = 201.0 - 209.1 = -8.1 kcal/mol